# Calculated geometry and vibrations (isolated molecules, Å, at the energy minimum)

## C=C(C)/C=C\CNC(C)=O, C8H13NO

23
C=C(C)/C=C\CNC(C)=O C8H13NO
H 1.1861 -0.5373 0.1110
H 1.9325 -1.5269 -3.0236
H -1.6233 0.5481 -2.1483
H -0.5441 -0.0261 4.2014
H -1.4718 -1.4615 -3.7225
H -1.0924 1.5120 -0.0604
H 1.9658 0.0541 -2.0645
N 0.2848 0.2374 1.8135
C -0.4297 0.7537 -0.4609
C -0.4004 1.0343 4.0055
C 0.0596 -0.8051 -2.3757
H -1.3238 -2.4438 -2.2772
C 0.1665 1.3139 2.6355
C 0.7160 0.3888 0.4349
H -1.3551 1.5481 4.0955
C -0.7521 -1.8906 -3.0234
O 0.5035 2.4335 2.2909
H -0.1263 -0.6326 2.0974
H -0.1184 -2.5886 -3.5658
C -0.7126 0.2211 -1.6566
H 1.4683 1.1770 0.4271
H 0.2736 1.4513 4.7491
C 1.3932 -0.7610 -2.4830

Harmonic vibrations (cm^-1): 29, 36, 49, 76, 95, 148, 185, 249, 278, 336, 378, 414, 428, 455, 545, 615, 632, 678, 697, 796, 839, 875, 922, 969, 992, 1003, 1025, 1027, 1058, 1066, 1096, 1124, 1246, 1272, 1281, 1314, 1369, 1406, 1413, 1444, 1455, 1472, 1480, 1488, 1495, 1502, 1551, 1682, 1693, 1747, 3032, 3057, 3068, 3093, 3122, 3130, 3136, 3140, 3146, 3150, 3168, 3237, 3658
Zero-point energy: 5.366 eV
Entropy at 298.15 K (vibrations below 60 cm^-1 counted as 60): 454.8 J/(mol K)
Rotational constants (GHz): 3.606, 0.503, 0.493

## C=C(C)CC=C=Cc1ccco1, C11H12O

24
C=C(C)CC=C=Cc1ccco1 C11H12O
H 0.3292 0.2831 -2.6690
H -2.1280 -2.7495 -0.9338
C 2.1734 2.7025 1.9225
H 0.0353 3.1838 2.4551
H -0.4170 -3.0669 -1.1481
H -2.0325 0.2581 -3.0123
H -1.6041 0.9784 1.8880
C 0.7674 2.4927 2.0769
H 0.8283 -0.2926 -1.0722
C 2.6682 1.5506 1.4097
H 0.9823 -1.3483 -2.4663
O 1.6757 0.6367 1.2326
H 3.6540 1.2313 1.1280
C -1.0274 -1.1189 -1.7725
H 2.7369 3.5870 2.1596
C -0.8828 -1.9711 0.6069
C -2.1090 -0.5929 -2.3495
C -0.8000 -0.7622 1.0922
C 0.3524 -0.5818 -2.0095
C -1.1368 -2.2992 -0.8486
C -0.7109 0.4663 1.5516
C 0.5187 1.2251 1.6442
H -3.0949 -1.0007 -2.1715
H -0.7784 -2.8116 1.2858

Harmonic vibrations (cm^-1): 36, 44, 66, 81, 118, 172, 190, 244, 310, 353, 376, 424, 456, 495, 605, 650, 656, 736, 739, 748, 754, 813, 827, 876, 888, 898, 909, 914, 946, 958, 1009, 1031, 1048, 1073, 1103, 1122, 1185, 1214, 1228, 1282, 1293, 1302, 1355, 1416, 1421, 1433, 1452, 1478, 1491, 1505, 1548, 1632, 1708, 2016, 3021, 3030, 3066, 3096, 3129, 3135, 3141, 3165, 3230, 3258, 3269, 3292
Zero-point energy: 5.360 eV
Entropy at 298.15 K (vibrations below 60 cm^-1 counted as 60): 455.7 J/(mol K)
Rotational constants (GHz): 1.872, 0.505, 0.475

## C#C[C@H](CF)Oc1cccc(N)c1, C10H10FNO

23
C#C[C@H](CF)Oc1cccc(N)c1 C10H10FNO
H -2.6113 0.4518 2.0249
H 2.2369 -2.8465 2.8333
C 0.8089 -1.9324 -0.4939
H 0.6814 1.8694 -1.3550
C -0.0437 1.5818 -0.6057
C 1.6301 -2.6096 -1.5711
C -1.8933 2.0808 0.8513
F 1.0053 -2.4550 -2.7901
N -0.9852 3.8070 -0.5893
H 1.7158 -3.6736 -1.3578
O 0.8829 -0.5435 -0.7445
C 1.8233 -2.5932 1.8885
H -0.2270 -2.2717 -0.5817
H -2.6140 2.7855 1.2441
C 1.3458 -2.2903 0.8249
H -0.1078 4.1323 -0.9585
C -0.9572 2.5000 -0.1012
C -0.9802 -0.1657 0.7861
C -1.8921 0.7660 1.2815
C -0.0620 0.2613 -0.1668
H -0.9849 -1.1765 1.1612
H -1.3885 4.4756 0.0450
H 2.6170 -2.1536 -1.6255

Harmonic vibrations (cm^-1): 32, 58, 103, 118, 166, 180, 228, 257, 279, 287, 312, 428, 450, 458, 498, 530, 582, 600, 631, 651, 659, 681, 696, 761, 770, 856, 860, 894, 974, 984, 1001, 1012, 1085, 1095, 1127, 1138, 1146, 1188, 1219, 1282, 1316, 1330, 1336, 1361, 1376, 1432, 1503, 1511, 1534, 1640, 1657, 1675, 2175, 3041, 3074, 3138, 3178, 3189, 3196, 3226, 3459, 3570, 3674
Zero-point energy: 4.889 eV
Entropy at 298.15 K (vibrations below 60 cm^-1 counted as 60): 458.6 J/(mol K)
Rotational constants (GHz): 1.401, 0.446, 0.375

## c1cc2c(cn1)CCCNCC2, C10H14N2

26
c1cc2c(cn1)CCCNCC2 C10H14N2
H 2.3216 -0.6415 -1.9611
H 0.7100 0.7031 2.0493
H -0.1805 -2.6540 0.8575
H 0.7628 0.0826 -1.6177
N 2.2245 0.3733 -0.1269
C -0.8780 0.6381 0.6036
C -2.1188 -1.2305 -0.2291
H 1.9811 -2.4056 -0.3533
H 0.5870 -2.3178 -1.4268
H -1.9894 2.4747 0.4488
C -1.9878 1.4090 0.2600
H 0.0087 2.2590 1.6279
C -3.0981 0.8116 -0.3184
N -3.1813 -0.4980 -0.5644
H 3.1478 0.6480 -0.4218
C 1.1176 -1.7960 -0.6258
C 0.2033 -1.6671 0.5956
C -0.9470 -0.7357 0.3441
H 0.7973 -1.3157 1.4379
H 2.1819 2.2368 0.7530
C 0.3266 1.2981 1.2200
H -3.9611 1.4056 -0.5903
H 1.0861 2.1032 -0.6242
H -2.1978 -2.2946 -0.4262
C 1.6016 -0.4548 -1.1627
C 1.4820 1.5681 0.2511

Harmonic vibrations (cm^-1): 95, 113, 153, 222, 261, 290, 336, 384, 414, 444, 473, 502, 527, 605, 630, 698, 750, 776, 786, 827, 846, 852, 900, 933, 950, 990, 998, 1019, 1056, 1080, 1094, 1105, 1165, 1172, 1198, 1225, 1228, 1239, 1261, 1283, 1300, 1334, 1348, 1361, 1367, 1384, 1399, 1421, 1446, 1479, 1482, 1485, 1499, 1507, 1508, 1528, 1610, 1641, 2955, 3005, 3028, 3045, 3055, 3066, 3077, 3081, 3096, 3110, 3146, 3168, 3185, 3576
Zero-point energy: 6.234 eV
Entropy at 298.15 K (vibrations below 60 cm^-1 counted as 60): 401.1 J/(mol K)
Rotational constants (GHz): 1.592, 0.821, 0.627

## CC(C)(C)CC(=O)O/N=C/F, C7H12FNO2

23
CC(C)(C)CC(=O)O/N=C/F C7H12FNO2
H 2.5542 -2.0061 -0.4810
H -3.1794 2.0579 -2.0257
H 2.6738 -0.3191 1.3585
H 0.7578 0.1654 -1.8164
H -0.7912 -1.6311 1.1021
H 1.2518 -2.8657 0.3434
H 1.2294 0.5455 1.9000
C -3.0970 2.5746 -1.0789
C 0.9320 -0.7270 0.1578
C 1.2365 0.3717 -0.8579
O -1.2778 0.8695 1.8387
N -2.4825 2.1863 -0.0470
H 1.0325 -2.3146 -1.3220
C 1.4722 -2.0590 -0.3569
H -1.0265 -1.2338 -0.6094
C 1.5941 -0.3954 1.4926
C -1.2732 0.3837 0.7503
F -3.7184 3.7372 -1.0258
H 2.3123 0.4390 -1.0222
H 0.8917 1.3459 -0.5084
H 1.3979 -1.1770 2.2277
O -1.8970 0.9407 -0.3487
C -0.5934 -0.8886 0.3290

Harmonic vibrations (cm^-1): 26, 40, 54, 96, 158, 184, 230, 260, 281, 292, 308, 366, 378, 385, 397, 421, 442, 584, 651, 751, 803, 903, 929, 932, 951, 955, 959, 967, 1001, 1057, 1067, 1126, 1227, 1232, 1254, 1279, 1322, 1343, 1358, 1405, 1410, 1436, 1479, 1487, 1491, 1492, 1513, 1516, 1523, 1703, 1850, 3025, 3027, 3034, 3060, 3102, 3104, 3104, 3106, 3110, 3119, 3129, 3202
Zero-point energy: 5.108 eV
Entropy at 298.15 K (vibrations below 60 cm^-1 counted as 60): 461.1 J/(mol K)
Rotational constants (GHz): 2.501, 0.482, 0.453

## CC(C)(C)CC(=O)O/N=C\F, C7H12FNO2

23
CC(C)(C)CC(=O)O/N=C\F C7H12FNO2
H 1.2472 1.7208 0.0891
C 0.8254 0.7463 -0.1571
C -1.0995 -0.7511 -3.9779
C 1.5509 -0.2253 1.9974
C -0.3901 -1.2392 0.8077
F -0.1375 -1.6582 -4.0399
H -0.1152 1.9296 2.1605
H 2.2299 -0.9122 1.4903
O -0.1758 0.0195 -2.1500
C -0.6175 0.9974 1.8982
C -0.2733 0.9754 -1.1555
H 1.6001 0.1310 -0.6129
H -1.8232 -0.8030 -4.7749
H 2.0981 0.6906 2.2247
N -1.2142 0.1314 -3.0818
H -1.2973 -1.0642 0.2276
H 1.2497 -0.6813 2.9410
C 0.3249 0.0691 1.1367
H 0.2543 -1.9079 0.2355
H -0.6774 -1.7476 1.7285
O -1.1178 1.8158 -1.1172
H -1.4979 1.2463 1.3087
H -0.9437 0.5169 2.8214

Harmonic vibrations (cm^-1): 22, 43, 55, 116, 158, 197, 231, 271, 284, 294, 303, 312, 380, 395, 428, 447, 556, 627, 706, 751, 811, 881, 910, 936, 954, 956, 967, 969, 991, 1056, 1067, 1113, 1156, 1227, 1255, 1279, 1321, 1344, 1360, 1405, 1410, 1436, 1480, 1487, 1491, 1493, 1513, 1516, 1523, 1719, 1850, 3025, 3028, 3034, 3061, 3102, 3104, 3105, 3106, 3111, 3120, 3128, 3254
Zero-point energy: 5.122 eV
Entropy at 298.15 K (vibrations below 60 cm^-1 counted as 60): 456.7 J/(mol K)
Rotational constants (GHz): 2.077, 0.572, 0.507